Computed enthalpies of homolysis (gas phase, 298.15 K, machine-learned potential, ±0.02 eV)

NC(=O)CCCCCO

bond: radicals formed | enthalpy of homolysis (eV)
N-H: [NH]C(=O)CCCCCO + hydrogen atom, [H] | 4.881
O-H: NC(=O)CCCCC[O] + hydrogen atom, [H] | 4.548
C-N: amino radical, [NH2] + O=[C]CCCCCO | 4.295
C-H: NC(=O)C[CH]CCCO + hydrogen atom, [H] | 4.213
C-H: NC(=O)CCC[CH]CO + hydrogen atom, [H] | 4.213
C-H: NC(=O)CC[CH]CCO + hydrogen atom, [H] | 4.151
C-O: [CH2]CCCCC(N)=O + hydroxyl radical, [OH] | 4.109
C-H: NC(=O)[CH]CCCCO + hydrogen atom, [H] | 4.085
C-H: NC(=O)CCCC[CH]O + hydrogen atom, [H] | 4.055
C-C: [CH2]CCC(N)=O + [CH2]CO | 3.910
C-C: [CH2]CC(N)=O + [CH2]CCO | 3.907
C-C: N[C]=O + [CH2]CCCCO | 3.826
C-C: [CH2]C(N)=O + [CH2]CCCO | 3.779
C-C: [CH2]CCCC(N)=O + [CH2]O | 3.775

NC(=O)CCCCCl

N-H: [NH]C(=O)CCCCCl + hydrogen atom, [H] | 4.873
C-H: NC(=O)C[CH]CCCl + hydrogen atom, [H] | 4.306
C-N: amino radical, [NH2] + O=[C]CCCCCl | 4.290
C-H: NC(=O)CC[CH]CCl + hydrogen atom, [H] | 4.246
C-H: NC(=O)CCC[CH]Cl + hydrogen atom, [H] | 4.220
C-H: NC(=O)[CH]CCCCl + hydrogen atom, [H] | 4.107
C-C: [CH2]CC(N)=O + [CH2]CCl | 3.898
C-C: [CH2]CCC(N)=O + [CH2]Cl | 3.878
C-C: N[C]=O + [CH2]CCCCl | 3.808
C-C: [CH2]C(N)=O + [CH2]CCCl | 3.779
C-Cl: [CH2]CCCC(N)=O + chlorine atom, [Cl] | 3.715

NC(=O)CCCCF

C-F: [CH2]CCCC(N)=O + fluorine atom, [F] | 4.935
N-H: [NH]C(=O)CCCCF + hydrogen atom, [H] | 4.862
C-H: NC(=O)CCC[CH]F + hydrogen atom, [H] | 4.328
C-H: NC(=O)CC[CH]CF + hydrogen atom, [H] | 4.301
C-H: NC(=O)C[CH]CCF + hydrogen atom, [H] | 4.301
C-N: amino radical, [NH2] + O=[C]CCCCF | 4.289
C-H: NC(=O)[CH]CCCF + hydrogen atom, [H] | 4.099
C-C: [CH2]CCC(N)=O + [CH2]F | 4.022
C-C: [CH2]CC(N)=O + [CH2]CF | 3.946
C-C: N[C]=O + [CH2]CCCF | 3.815
C-C: [CH2]C(N)=O + [CH2]CCF | 3.773

NC(=O)CCCS

N-H: [NH]C(=O)CCCS + hydrogen atom, [H] | 4.860
C-N: amino radical, [NH2] + O=[C]CCCS | 4.277
C-H: NC(=O)C[CH]CS + hydrogen atom, [H] | 4.249
C-H: NC(=O)[CH]CCS + hydrogen atom, [H] | 4.100
C-H: NC(=O)CC[CH]S + hydrogen atom, [H] | 4.032
C-C: N[C]=O + [CH2]CCS | 3.802
S-H: NC(=O)CCC[S] + hydrogen atom, [H] | 3.740
C-C: [CH2]C(N)=O + [CH2]CS | 3.723
C-C: [CH2]CC(N)=O + [CH2]S | 3.638
C-S: [CH2]CCC(N)=O + sulfanyl radical, [SH] | 3.266

NC(=O)CCC[N+](=O)[O-]

N-H: [NH]C(=O)CCC[N+](=O)[O-] + hydrogen atom, [H] | 4.894
C-N: amino radical, [NH2] + O=[C]CCC[N+](=O)[O-] | 4.356
C-H: NC(=O)C[CH]C[N+](=O)[O-] + hydrogen atom, [H] | 4.340
C-H: NC(=O)CC[CH][N+](=O)[O-] + hydrogen atom, [H] | 4.191
C-H: NC(=O)[CH]CC[N+](=O)[O-] + hydrogen atom, [H] | 4.147
C-C: [CH2]CC(N)=O + [CH2][N+](=O)[O-] | 4.006
C-C: [CH2]C(N)=O + [CH2]C[N+](=O)[O-] | 3.870
C-C: N[C]=O + [CH2]CC[N+](=O)[O-] | 3.863
C-N: [CH2]CCC(N)=O + O=[N+][O-] | 2.764

NC(=O)CCCc1ccc(N)cc1

C-H: NC(=O)CCCc1c[c]c(N)cc1 + hydrogen atom, [H] | 4.895
C-H: NC(=O)CCCc1[c]cc(N)cc1 + hydrogen atom, [H] | 4.865
N-H: [NH]C(=O)CCCc1ccc(N)cc1 + hydrogen atom, [H] | 4.837
C-C: [CH2]CCC(N)=O + Nc1cc[c]cc1 | 4.541
C-N: NC(=O)CCCc1cc[c]cc1 + amino radical, [NH2] | 4.506
C-N: amino radical, [NH2] + Nc1ccc(CCC[C]=O)cc1 | 4.287
C-H: NC(=O)C[CH]Cc1ccc(N)cc1 + hydrogen atom, [H] | 4.273
C-H: NC(=O)[CH]CCc1ccc(N)cc1 + hydrogen atom, [H] | 4.120
N-H: [NH]c1ccc(CCCC(N)=O)cc1 + hydrogen atom, [H] | 3.899
C-C: N[C]=O + [CH2]CCc1ccc(N)cc1 | 3.845
C-C: [CH2]C(N)=O + [CH2]Cc1ccc(N)cc1 | 3.812
C-H: NC(=O)CC[CH]c1ccc(N)cc1 + hydrogen atom, [H] | 3.800
C-C: [CH2]CC(N)=O + [CH2]c1ccc(N)cc1 | 3.366

NCCCC(=O)O

C-O: NCCC[C]=O + hydroxyl radical, [OH] | 4.751
O-H: NCCCC([O])=O + hydrogen atom, [H] | 4.740
N-H: [NH]CCCC(=O)O + hydrogen atom, [H] | 4.340
C-H: NC[CH]CC(=O)O + hydrogen atom, [H] | 4.281
C-H: NCC[CH]C(=O)O + hydrogen atom, [H] | 4.095
C-C: [CH2]CCN + O=[C]O | 4.074
C-H: N[CH]CCC(=O)O + hydrogen atom, [H] | 3.972
C-C: [CH2]CN + [CH2]C(=O)O | 3.777
C-N: amino radical, [NH2] + [CH2]CCC(=O)O | 3.747
C-C: [CH2]N + [CH2]CC(=O)O | 3.601

NCCCC=O

C-H: NC[CH]CC=O + hydrogen atom, [H] | 4.345
N-H: [NH]CCCC=O + hydrogen atom, [H] | 4.299
C-H: N[CH]CCC=O + hydrogen atom, [H] | 4.015
C-H: NCC[CH]C=O + hydrogen atom, [H] | 3.938
C-H: NCCC[C]=O + hydrogen atom, [H] | 3.871
C-N: amino radical, [NH2] + [CH2]CCC=O | 3.740
C-C: [CH2]CCN + formyl radical, [CH]=O | 3.664
C-C: [CH2]CN + [CH2]C=O | 3.628
C-C: [CH2]N + [CH2]CC=O | 3.584